Bond strengths of CN(C)c1cc(Br)nc(C=O)c1, computed (isolated molecules, 298.15 K, ±2 kJ/mol)

| bond | radicals formed | bond dissociation enthalpy (kJ/mol) |
| --- | --- | --- |
| C-H | CN(C)c1[c]c(C=O)nc(Br)c1 + hydrogen atom, [H] | 479.6 |
| C-H | CN(C)c1[c]c(Br)nc(C=O)c1 + hydrogen atom, [H] | 474.5 |
| C-N | C[N]C + O=Cc1c[c]cc(Br)n1 | 417.0 |
| C-C | CN(C)c1c[c]nc(Br)c1 + formyl radical, [CH]=O | 398.9 |
| C-H | CN(C)c1cc(Br)nc([C]=O)c1 + hydrogen atom, [H] | 392.3 |
| C-H | [CH2]N(C)c1cc(Br)nc(C=O)c1 + hydrogen atom, [H] | 381.9 |
| C-Br | CN(C)c1c[c]nc(C=O)c1 + bromine atom, [Br] | 327.4 |
| C-N | methyl radical, [CH3] + C[N]c1cc(Br)nc(C=O)c1 | 323.1 |